# Reaction enthalpies from bond strengths (calculated, isolated molecules, 298.15 K, bond dissociation enthalpies in kJ/mol, from a machine-learned potential, ±2 kJ/mol)

NCC1CCCC1CN + ClCl (chlorine) → NCC1CCCC1CCl + NCl; broken C-N in NCC1CCCC1CN 357.7, Cl-Cl in ClCl (chlorine) 242.0; formed C-Cl in NCC1CCCC1CCl 356.1, N-Cl in NCl 256.4; ΔH 599.7 - 612.5 = -12.8 kJ/mol